## Bond lengths and angles of O=C(CCc1nnn[nH]1)O/C=N\O (computed, gas phase, atoms numbered as in the SMILES, hydrogens last)

| bond | length (Å) |
| --- | --- |
| O1=C2 | 1.193 |
| C2-C3 | 1.505 |
| C3-C4 | 1.529 |
| C4-C5 | 1.489 |
| C5:N6 | 1.316 |
| N6:N7 | 1.359 |
| N7:N8 | 1.290 |
| N8:N9 | 1.342 |
| C2-O10 | 1.380 |
| O10-C11 | 1.362 |
| C11=N12 | 1.269 |
| N12-O13 | 1.404 |
| N9:C5 | 1.340 |

| angle | value (degrees) |
| --- | --- |
| O1-C2-C3 | 125.8 |
| O1-C2-O10 | 122.8 |
| C3-C2-O10 | 111.4 |
| C2-C3-C4 | 116.8 |
| C3-C4-C5 | 113.8 |
| C4-C5-N6 | 125.1 |
| C4-C5-N9 | 126.8 |
| N6-C5-N9 | 108.1 |
| C5-N6-N7 | 106.0 |
| N6-N7-N8 | 110.9 |
| N7-N8-N9 | 106.3 |
| N8-N9-C5 | 108.8 |
| C2-O10-C11 | 117.1 |
| O10-C11-N12 | 121.6 |